Computed positions (Å) and forces (eV/Å, ±0.009), a distorted molecule. Atoms in the order of the SMILES, hydrogens last

C=C/C=C/C=C\OC(F)(F)F

Energy above the relaxed shape: 0.167 eV

Positions:
C1 3.383 2.162 1.245
C2 2.157 1.851 0.743
C3 1.629 0.496 0.722
C4 0.436 0.187 0.173
C5 -0.097 -1.183 0.203
C6 -1.264 -1.550 -0.364
O7 -2.075 -0.619 -0.920
C8 -3.247 -1.055 -1.439
F9 -3.864 0.009 -1.945
F10 -4.023 -1.589 -0.496
F11 -3.080 -1.958 -2.410
H12 4.007 1.421 1.707
H13 3.713 3.179 1.230
H14 1.575 2.586 0.290
H15 2.239 -0.320 1.164
H16 -0.200 0.980 -0.302
H17 0.482 -1.968 0.641
H18 -1.674 -2.532 -0.359

Forces:
C1 -1.460 -0.205 -0.397
C2 2.030 -1.404 0.888
C3 0.224 -0.245 0.154
C4 -0.837 -0.087 -0.166
C5 -0.617 0.679 -0.885
C6 1.005 -0.014 0.892
O7 -0.674 0.828 -0.787
C8 0.067 0.650 0.008
F9 0.150 -0.496 0.110
F10 0.013 -0.144 -0.258
F11 -0.082 0.162 0.355
H12 0.156 -0.188 0.069
H13 0.260 0.327 0.006
H14 -0.918 1.194 -0.603
H15 -0.409 0.673 -0.251
H16 0.720 -0.839 0.541
H17 0.293 -0.236 0.215
H18 0.078 -0.655 0.112